Calculated bonds broken and formed (gas phase, 298.15 K, bond dissociation enthalpies in kJ/mol, ±2 kJ/mol)

CC1CCC(=O)C(CO)C1 + C → CO + CC1CCC(=O)C(C)C1; broken O-C in CC1CCC(=O)C(CO)C1 405, C-H in C 438; formed O-C in CO 384, C-H in CC1CCC(=O)C(C)C1 427; ΔH 843 - 811 = 32 kJ/mol